**Conformers, calculated (gas phase, atoms numbered as in the SMILES, hydrogens last, from a machine-learned potential, ±0.1 kcal/mol)**

O=C(C/N=C\c1cccc2sncc12)c1cnno1:

| conformer | shape | ΔE (kcal/mol) |
| --- | --- | --- |
| 1 | O1-C2-C3-N4 -13°; C2-C3-N4-C5 117°; N4-C5-C6-C7 113°; O1-C2-C15-C16 -4° | 0.00 |
| 2 | O1-C2-C3-N4 -13°; C2-C3-N4-C5 81°; N4-C5-C6-C7 72°; O1-C2-C15-C16 -1° | 0.22 |
| 3 | O1-C2-C3-N4 118°; C2-C3-N4-C5 129°; N4-C5-C6-C7 -119°; O1-C2-C15-C16 -10° | 0.23 |
| 4 | O1-C2-C3-N4 -16°; C2-C3-N4-C5 85°; N4-C5-C6-C7 -99°; O1-C2-C15-C16 0° | 0.25 |

Cl[C@@H](CCc1ccccc1)c1ccco1:

| conformer | shape | ΔE (kcal/mol) |
| --- | --- | --- |
| 1 | Cl1-C2-C3-C4 -178°; C2-C3-C4-C5 60°; C3-C4-C5-C6 -111°; Cl1-C2-C11-C12 106° | 0.00 |
| 2 | Cl1-C2-C3-C4 -63°; C2-C3-C4-C5 -58°; C3-C4-C5-C6 102°; Cl1-C2-C11-C12 107° | 0.10 |
| 3 | Cl1-C2-C3-C4 -63°; C2-C3-C4-C5 -59°; C3-C4-C5-C6 100°; Cl1-C2-C11-C12 -12° | 0.91 |
| 4 | Cl1-C2-C3-C4 -177°; C2-C3-C4-C5 180°; C3-C4-C5-C6 83°; Cl1-C2-C11-C12 105° | 1.02 |
| 5 | Cl1-C2-C3-C4 -63°; C2-C3-C4-C5 -179°; C3-C4-C5-C6 92°; Cl1-C2-C11-C12 105° | 1.37 |

O=C(CCl)c1c[nH]c(O)c1:

| conformer | shape | ΔE (kcal/mol) |
| --- | --- | --- |
| 1 | O1-C2-C3-Cl4 -115°; O1-C2-C5-C6 -178°; N7-C8-O9-H15 -179° | 0.00 |
| 2 | O1-C2-C3-Cl4 114°; O1-C2-C5-C6 0°; N7-C8-O9-H15 -178° | 0.56 |
| 3 | O1-C2-C3-Cl4 0°; O1-C2-C5-C6 180°; N7-C8-O9-H15 179° | 1.00 |
| 4 | O1-C2-C3-Cl4 0°; O1-C2-C5-C6 0°; N7-C8-O9-H15 -178° | 1.35 |

CN(C)/N=C/C=C\S(C)(=O)=O:

| conformer | shape | ΔE (kcal/mol) |
| --- | --- | --- |
| 1 | C1-N2-N4-C5 15°; N4-C5-C6-C7 -180°; C6-C7-S8-C9 101° | 0.00 |
| 2 | C1-N2-N4-C5 -15°; N4-C5-C6-C7 178°; C6-C7-S8-C9 -97° | 0.01 |
| 3 | C1-N2-N4-C5 -14°; N4-C5-C6-C7 -179°; C6-C7-S8-C9 103° | 0.07 |
| 4 | C1-N2-N4-C5 -159°; N4-C5-C6-C7 -178°; C6-C7-S8-C9 91° | 0.10 |

CN(C)/N=C\C=C\S(C)(=O)=O:

| conformer | shape | ΔE (kcal/mol) |
| --- | --- | --- |
| 1 | C1-N2-N4-C5 -166°; N4-C5-C6-C7 -169°; C6-C7-S8-C9 111° | 0.00 |
| 2 | C1-N2-N4-C5 -75°; N4-C5-C6-C7 169°; C6-C7-S8-C9 113° | 0.41 |

C=C[C@@H](OC/C=C/C1CCC1)B(O)O:

| conformer | shape | ΔE (kcal/mol) |
| --- | --- | --- |
| 1 | C1-C2-C3-O4 128°; C2-C3-O4-C5 -70°; C3-O4-C5-C6 176°; O4-C5-C6-C7 119°; C6-C7-C8-C9 128°; hydrogen bond O13-H···O4 2.07 Å | 0.00 |
| 2 | C1-C2-C3-O4 -11°; C2-C3-O4-C5 -80°; C3-O4-C5-C6 178°; O4-C5-C6-C7 -121°; C6-C7-C8-C9 -10°; hydrogen bond O14-H···O4 2.11 Å | 0.61 |
| 3 | C1-C2-C3-O4 -11°; C2-C3-O4-C5 -79°; C3-O4-C5-C6 177°; O4-C5-C6-C7 -119°; C6-C7-C8-C9 110°; hydrogen bond O14-H···O4 2.11 Å | 0.75 |